Geometry of C=C[C@@H](OC/C=C\CC#N)c1ccco1, C12H13NO2, calculated (gas phase, Å, at the energy minimum)

Rotational constants (GHz): 0.771, 0.475, 0.374

28
C=C[C@@H](OC/C=C\CC#N)c1ccco1
C 1.5159 0.4373 -1.7061
H -2.4697 -2.5997 1.0421
C 1.9713 0.0904 -0.3223
O 1.6316 1.0958 0.6192
H 3.0595 0.0452 -0.2946
C 0.3180 -1.7231 -2.2607
H 1.5882 -0.8798 0.0023
H 0.5649 0.0606 -3.5220
C 0.8090 -0.3268 -2.5405
C 0.2298 1.2825 0.8025
C -1.5074 -0.6377 0.4860
H 0.8761 -2.4486 -2.8552
H -0.5941 -2.5162 3.0306
C -0.4751 0.0001 1.0940
H -2.0404 -0.3014 -0.3863
H 0.4346 -1.9935 -1.2134
N -2.2206 -1.9433 -2.8733
H -0.9889 3.7230 0.8413
H -0.2256 1.6896 -0.1068
H -0.6557 4.1111 2.6169
C -0.8156 -1.8363 2.2290
H 0.5235 1.9729 2.8647
C -1.7310 -1.8414 1.2303
C -0.5520 3.4284 1.7865
O -0.0400 -0.7202 2.1664
C -1.0993 -1.8603 -2.6046
C 0.0831 2.2676 1.9204
H 1.8100 1.4239 -2.0464